Heats of reaction, computed (isolated molecules, 298.15 K, from a machine-learned potential, ±3 kJ/mol)

reaction: type; ΔH (kJ/mol); ΔG (kJ/mol)
C=Cc1csc(C=C)n1 + Cl (hydrogen chloride) ⇌ C=Cc1nc(C(C)Cl)cs1: addition of hydrogen chloride to the C=C bond; -57.7; -13.1
C=Cc1csc(C=C)n1 + O[N+](=O)[O-] (nitric acid) ⇌ C=Cc1nc(C=C)c([N+](=O)[O-])s1 + O (water): nitration of the aromatic ring with nitric acid; -100.6; -95.0
C=Cc1csc(C=C)n1 + Cl (hydrogen chloride) ⇌ C=Cc1csc(C(C)Cl)n1: addition of hydrogen chloride to the C=C bond; -53.8; -8.2
C=Cc1csc(C=C)n1 + C=CC=C (1,3-butadiene) ⇌ C=Cc1csc(C2CC=CCC2)n1: Diels-Alder reaction with 1,3-butadiene; -159.9; -97.9
C=Cc1csc(C=C)n1 + O (water) ⇌ C=Cc1nc(C(C)O)cs1: addition of water to the C=C bond; -40.0; 6.1
C=Cc1csc(C=C)n1 + ClCl (chlorine) ⇌ C=Cc1nc(C=C)c(Cl)s1 + Cl (hydrogen chloride): chlorination of the aromatic ring; -104.9; -103.0
C=Cc1csc(C=C)n1 + [H][H] (hydrogen) ⇌ C=Cc1csc(CC)n1: hydrogenation of the C=C bond; -119.0; -83.3
C=Cc1csc(C=C)n1 + BrBr (bromine) ⇌ C=Cc1nc(C(Br)CBr)cs1: addition of bromine to the C=C bond; -109.5; -62.0
C=Cc1csc(C=O)n1 + [H][H] (hydrogen) ⇌ C=Cc1csc(CO)n1: hydrogenation of the C=O bond; -70.5; -35.6
C=Cc1csc(C=O)n1 + OO (hydrogen peroxide) ⇌ C=Cc1csc(C(=O)O)n1 + O (water): oxidation of the C(=O)-H group with hydrogen peroxide; -360.2; -353.8
C=Cc1csc(C=O)n1 + O (water) ⇌ CC(O)c1csc(C=O)n1: addition of water to the C=C bond; -40.2; 5.7
C=Cc1csc(C=O)n1 + ClCl (chlorine) ⇌ C=Cc1nc(C=O)sc1Cl + Cl (hydrogen chloride): chlorination of the aromatic ring; -103.9; -102.1
C=Cc1csc(C=O)n1 + C (methane) ⇌ C=Cc1csc(C)n1 + C=O (formaldehyde): exchange of groups with methane; 39.4; 31.3
C=Cc1csc(C=O)n1 + O[N+](=O)[O-] (nitric acid) ⇌ C=Cc1nc(C=O)sc1[N+](=O)[O-] + O (water): nitration of the aromatic ring with nitric acid; -92.0; -86.6
C=Cc1csc(C=O)n1 + C (methane) ⇌ C=C (ethylene) + Cc1csc(C=O)n1: exchange of groups with methane; 27.9; 22.6
C=Cc1csc(C=O)n1 + O (water) ⇌ O=Cc1nc(CCO)cs1: addition of water to the C=C bond; -34.1; 13.6